Computed conformers of FC(F)(F)CCCc1ccc(C(F)(F)F)cc1 (gas phase, atoms numbered as in the SMILES, hydrogens last, machine-learned potential, ±0.1 kcal/mol)

conformer: shape | ΔE (kcal/mol)
1: F1-C2-C5-C6 60°; C2-C5-C6-C7 -179°; C5-C6-C7-C8 -62°; C6-C7-C8-C9 108°; C10-C11-C12-F13 152° | 0.00
2: F1-C2-C5-C6 -60°; C2-C5-C6-C7 180°; C5-C6-C7-C8 180°; C6-C7-C8-C9 89°; C10-C11-C12-F13 89° | 0.25
3: F1-C2-C5-C6 52°; C2-C5-C6-C7 71°; C5-C6-C7-C8 60°; C6-C7-C8-C9 -108°; C10-C11-C12-F13 -30° | 0.30
4: F1-C2-C5-C6 -179°; C2-C5-C6-C7 -177°; C5-C6-C7-C8 -178°; C6-C7-C8-C9 -84°; C10-C11-C12-F13 66° | 0.31
5: F1-C2-C5-C6 -51°; C2-C5-C6-C7 -67°; C5-C6-C7-C8 -173°; C6-C7-C8-C9 93°; C10-C11-C12-F13 152° | 0.95